Computed conformers (gas phase, atoms numbered as in the SMILES, hydrogens last, ±0.004 eV)

CC(=O)NCN(C=O)CC(=O)O

| conformer | shape | relative energy (eV) |
| --- | --- | --- |
| 1 | C1-C2-N4-C5 165°; C2-N4-C5-N6 -70°; N4-C5-N6-C7 95°; C5-N6-C7-O8 -160°; C5-N6-C9-C10 81°; hydrogen bond O12-H···O8 1.80 Å | 0.000 |
| 2 | C1-C2-N4-C5 -168°; C2-N4-C5-N6 78°; N4-C5-N6-C7 72°; C5-N6-C7-O8 6°; C5-N6-C9-C10 88° | 0.000 |
| 3 | C1-C2-N4-C5 167°; C2-N4-C5-N6 -84°; N4-C5-N6-C7 -99°; C5-N6-C7-O8 172°; C5-N6-C9-C10 -93° | 0.042 |
| 4 | C1-C2-N4-C5 173°; C2-N4-C5-N6 -73°; N4-C5-N6-C7 -70°; C5-N6-C7-O8 2°; C5-N6-C9-C10 70° | 0.042 |
| 5 | C1-C2-N4-C5 176°; C2-N4-C5-N6 -73°; N4-C5-N6-C7 -69°; C5-N6-C7-O8 4°; C5-N6-C9-C10 -123°; hydrogen bond O12-H···O3 1.73 Å | 0.096 |

CC(=O)NCN(C=O)CCF

| conformer | shape | relative energy (eV) |
| --- | --- | --- |
| 1 | C1-C2-N4-C5 175°; C2-N4-C5-N6 -96°; N4-C5-N6-C7 -64°; C5-N6-C7-O8 -1°; C5-N6-C9-C10 -75° | 0.000 |
| 2 | C1-C2-N4-C5 175°; C2-N4-C5-N6 -78°; N4-C5-N6-C7 -70°; C5-N6-C7-O8 1°; C5-N6-C9-C10 77° | 0.030 |
| 3 | C1-C2-N4-C5 -176°; C2-N4-C5-N6 78°; N4-C5-N6-C7 71°; C5-N6-C7-O8 -1°; C5-N6-C9-C10 -78° | 0.031 |
| 4 | C1-C2-N4-C5 -173°; C2-N4-C5-N6 86°; N4-C5-N6-C7 -88°; C5-N6-C7-O8 173°; C5-N6-C9-C10 -86° | 0.037 |
| 5 | C1-C2-N4-C5 -173°; C2-N4-C5-N6 74°; N4-C5-N6-C7 66°; C5-N6-C7-O8 2°; C5-N6-C9-C10 -83° | 0.046 |

CC(=O)NCN(C=O)CF

| conformer | shape | relative energy (eV) |
| --- | --- | --- |
| 1 | C1-C2-N4-C5 -172°; C2-N4-C5-N6 72°; N4-C5-N6-C7 72°; C5-N6-C7-O8 -3°; C5-N6-C9-F10 -79° | 0.000 |
| 2 | C1-C2-N4-C5 171°; C2-N4-C5-N6 -70°; N4-C5-N6-C7 -71°; C5-N6-C7-O8 3°; C5-N6-C9-F10 79° | 0.005 |
| 3 | C1-C2-N4-C5 -172°; C2-N4-C5-N6 86°; N4-C5-N6-C7 89°; C5-N6-C7-O8 4°; C5-N6-C9-F10 85° | 0.065 |
| 4 | C1-C2-N4-C5 173°; C2-N4-C5-N6 -88°; N4-C5-N6-C7 84°; C5-N6-C7-O8 -171°; C5-N6-C9-F10 64° | 0.130 |
| 5 | C1-C2-N4-C5 178°; C2-N4-C5-N6 -87°; N4-C5-N6-C7 -97°; C5-N6-C7-O8 -179°; C5-N6-C9-F10 78° | 0.200 |

CC(=O)NCN(C=O)CO

| conformer | shape | relative energy (eV) |
| --- | --- | --- |
| 1 | C1-C2-N4-C5 -175°; C2-N4-C5-N6 81°; N4-C5-N6-C7 66°; C5-N6-C7-O8 3°; C5-N6-C9-O10 81°; hydrogen bond O10-H···O3 1.86 Å | 0.000 |
| 2 | C1-C2-N4-C5 -177°; C2-N4-C5-N6 -88°; N4-C5-N6-C7 -118°; C5-N6-C7-O8 5°; C5-N6-C9-O10 56°; hydrogen bond O10-H···O3 1.97 Å | 0.114 |
| 3 | C1-C2-N4-C5 -171°; C2-N4-C5-N6 66°; N4-C5-N6-C7 59°; C5-N6-C7-O8 1°; C5-N6-C9-O10 52°; hydrogen bond O10-H···O3 1.82 Å | 0.160 |
| 4 | C1-C2-N4-C5 -175°; C2-N4-C5-N6 79°; N4-C5-N6-C7 76°; C5-N6-C7-O8 -3°; C5-N6-C9-O10 -69° | 0.220 |
| 5 | C1-C2-N4-C5 169°; C2-N4-C5-N6 -85°; N4-C5-N6-C7 84°; C5-N6-C7-O8 -160°; C5-N6-C9-O10 83° | 0.224 |

CC(=O)NCN(C=O)COC(F)(F)F

| conformer | shape | relative energy (eV) |
| --- | --- | --- |
| 1 | C1-C2-N4-C5 -173°; C2-N4-C5-N6 87°; N4-C5-N6-C7 83°; C5-N6-C7-O8 4°; C5-N6-C9-O10 85° | 0.000 |
| 2 | C1-C2-N4-C5 -168°; C2-N4-C5-N6 78°; N4-C5-N6-C7 -92°; C5-N6-C7-O8 174°; C5-N6-C9-O10 -63° | 0.028 |
| 3 | C1-C2-N4-C5 -170°; C2-N4-C5-N6 84°; N4-C5-N6-C7 -86°; C5-N6-C7-O8 172°; C5-N6-C9-O10 -68° | 0.063 |
| 4 | C1-C2-N4-C5 178°; C2-N4-C5-N6 -78°; N4-C5-N6-C7 109°; C5-N6-C7-O8 -179°; C5-N6-C9-O10 -68° | 0.068 |
| 5 | C1-C2-N4-C5 -177°; C2-N4-C5-N6 -92°; N4-C5-N6-C7 -105°; C5-N6-C7-O8 -177°; C5-N6-C9-O10 77° | 0.132 |

CC(=O)NCN(C=O)COc1ccccc1

| conformer | shape | relative energy (eV) |
| --- | --- | --- |
| 1 | C1-C2-N4-C5 165°; C2-N4-C5-N6 -74°; N4-C5-N6-C7 96°; C5-N6-C7-O8 -176°; C5-N6-C9-O10 51° | 0.000 |
| 2 | C1-C2-N4-C5 -171°; C2-N4-C5-N6 72°; N4-C5-N6-C7 70°; C5-N6-C7-O8 -1°; C5-N6-C9-O10 -92° | 0.107 |
| 3 | C1-C2-N4-C5 179°; C2-N4-C5-N6 79°; N4-C5-N6-C7 -105°; C5-N6-C7-O8 179°; C5-N6-C9-O10 57° | 0.128 |
| 4 | C1-C2-N4-C5 -171°; C2-N4-C5-N6 92°; N4-C5-N6-C7 -83°; C5-N6-C7-O8 171°; C5-N6-C9-O10 -62° | 0.192 |